One bond to hydrogen stretched or pressed, calculated positions (Å) and forces (eV/Å, ±0.009). Atoms in the order of the SMILES, hydrogens last

molecule                            bond     relaxed length (Å)  length (Å)  force on H, away from its neighbour (eV/Å)  energy above the relaxed shape (eV)
Nc1ccc(COC(=O)CS)cc1                C3–H16   1.083               1.190       -2.757                                      0.165
C[S@@](=O)CCc1ccccc1                C8–H20   1.080               1.295       -4.163                                      0.544
N#C[C@@H]1OCOO1                     C5–H10   1.090               1.415       -4.355                                      0.970
C=C[C@@H](OC(=O)C[SiH3])[C@@H]1CO1  C1–H13   1.080               0.993       3.930                                       0.156
CSC(O)(O)Cc1ccccc1                  C11–H23  1.082               1.190       -2.804                                      0.169
N#CC[C@@H](O)CC(=O)C[N+](=O)[O-]    C9–H19   1.085               0.956       6.498                                       0.371

# Nc1ccc(COC(=O)CS)cc1

atom  x (Å)   y (Å)   z (Å)   Fx (eV/Å)  Fy (eV/Å)  Fz (eV/Å)
N1    0.005   -3.602  1.940   0.003      0.028      0.005
C2    -0.014  -2.259  1.568   0.109      -0.111     0.061
C3    1.119   -1.459  1.740   2.129      -0.992     0.907
C4    1.075   -0.109  1.424   0.095      -0.027     0.040
C5    -0.090  0.480   0.934   0.006      -0.018     0.004
C6    -0.110  1.928   0.565   -0.010     -0.014     -0.015
O7    0.365   2.128   -0.792  0.003      -0.004     -0.011
C8    -0.555  1.987   -1.759  -0.023     -0.011     0.014
O9    -1.731  1.816   -1.568  0.027      0.012      -0.004
C10   0.098   2.050   -3.113  0.015      0.021      -0.001
S11   0.852   0.450   -3.522  -0.013     -0.012     -0.010
C12   -1.218  -0.322  0.767   -0.024     -0.021     0.002
C13   -1.184  -1.673  1.081   -0.002     0.043      -0.012
H14   -0.680  -4.172  1.474   -0.019     -0.020     -0.014
H15   0.916   -4.028  1.920   0.000      0.015      -0.002
H16   2.119   -1.940  2.169   -2.321     1.104      -0.997
H17   1.960   0.497   1.565   0.005      0.009      -0.002
H18   -1.109  2.349   0.645   0.003      -0.002     0.005
H19   0.586   2.500   1.171   0.009      0.011      0.017
H20   0.847   2.837   -3.147  -0.010     -0.009     0.001
H21   -0.666  2.225   -3.863  -0.004     -0.006     -0.001
H22   1.699   0.432   -2.488  0.014      0.005      0.011
H23   -2.125  0.116   0.375   0.001      -0.004     0.000
H24   -2.070  -2.281  0.952   0.009      0.001      0.001

# C[S@@](=O)CCc1ccccc1

atom  x (Å)   y (Å)   z (Å)   Fx (eV/Å)  Fy (eV/Å)  Fz (eV/Å)
C1    -2.882  -1.512  1.638   -0.001     -0.003     0.005
S2    -1.820  -0.224  0.978   -0.014     0.018      0.014
O3    -1.931  0.937   1.898   0.008      -0.011     -0.009
C4    -0.258  -1.041  1.388   0.006      -0.004     -0.043
C5    0.897   -0.054  1.230   -0.045     0.004      0.027
C6    1.062   0.428   -0.185  0.039      -0.015     -0.091
C7    0.491   1.632   -0.597  -0.130     0.232      -0.001
C8    0.611   2.058   -1.916  -1.528     3.193      -1.019
C9    1.306   1.284   -2.839  -0.084     0.221      -0.158
C10   1.879   0.082   -2.438  -0.024     -0.018     0.105
C11   1.756   -0.341  -1.120  0.006      0.011      -0.017
H12   -2.710  -2.438  1.091   0.000      -0.001     0.001
H13   -2.669  -1.633  2.698   0.003      0.003      -0.008
H14   -3.907  -1.181  1.497   0.001      -0.004     -0.002
H15   -0.155  -1.896  0.716   -0.002     0.010      0.009
H16   -0.336  -1.387  2.420   0.000      -0.007     0.028
H17   1.810   -0.546  1.567   0.016      -0.001     -0.003
H18   0.713   0.791   1.894   0.006      0.003      -0.001
H19   -0.057  2.229   0.121   0.009      -0.014     -0.009
H20   0.075   3.179   -2.280  1.723      -3.604     1.170
H21   1.402   1.617   -3.863  0.005      -0.018     0.016
H22   2.425   -0.522  -3.149  0.001      0.013      -0.018
H23   2.211   -1.274  -0.810  0.003      -0.009     0.001

# N#C[C@@H]1OCOO1

atom  x (Å)   y (Å)   z (Å)   Fx (eV/Å)  Fy (eV/Å)  Fz (eV/Å)
N1    2.511   1.349   -0.621  0.058      0.057      -0.004
C2    1.664   0.567   -0.553  -0.076     -0.054     -0.004
C3    0.601   -0.467  -0.506  0.067      -0.105     0.040
O4    -0.643  0.097   -0.815  -0.339     -0.029     0.386
C5    -1.319  0.180   0.432   -2.046     -2.841     0.135
O6    -0.317  0.032   1.406   -0.384     -0.150     -0.332
O7    0.471   -1.019  0.778   0.052      0.056      0.006
H8    0.840   -1.287  -1.182  -0.012     0.010      0.012
H9    -1.753  1.167   0.566   -0.223     -0.181     0.012
H10   -2.275  -0.860  0.516   2.904      3.236      -0.250

# C=C[C@@H](OC(=O)C[SiH3])[C@@H]1CO1

atom  x (Å)   y (Å)   z (Å)   Fx (eV/Å)  Fy (eV/Å)  Fz (eV/Å)
C1    -2.639  0.280   -1.825  3.372      0.215      1.676
C2    -2.002  -0.828  -1.460  0.128      0.030      0.070
C3    -0.669  -0.880  -0.783  -0.037     -0.006     -0.024
O4    -0.214  0.457   -0.536  0.018      0.003      0.013
C5    1.126   0.635   -0.506  -0.052     0.018      -0.011
O6    1.925   -0.238  -0.725  0.034      -0.026     -0.004
C7    1.468   2.036   -0.121  0.026      -0.001     0.011
Si8   1.762   2.157   1.738   -0.001     0.004      -0.014
C9    -0.762  -1.610  0.533   0.012      -0.002     -0.003
C10   0.318   -2.483  0.982   -0.004     -0.003     -0.017
O11   -0.885  -3.023  0.412   0.016      -0.003     0.010
H12   -2.213  1.257   -1.655  0.060      -0.017     0.031
H13   -3.528  0.229   -2.265  -3.514     -0.202     -1.748
H14   -2.441  -1.803  -1.631  -0.023     -0.016     -0.013
H15   0.057   -1.398  -1.410  0.007      -0.002     -0.002
H16   2.386   2.322   -0.632  -0.014     -0.001     0.008
H17   0.664   2.716   -0.395  -0.006     0.006      -0.008
H18   2.922   1.330   2.110   -0.002     -0.002     0.004
H19   2.021   3.566   2.084   0.000      0.001      0.002
H20   0.565   1.682   2.455   -0.001     0.001      0.005
H21   -1.422  -1.154  1.265   -0.006     0.007      0.011
H22   1.200   -2.574  0.363   -0.012     -0.004     0.009
H23   0.438   -2.675  2.040   -0.001     -0.001     -0.004

# CSC(O)(O)Cc1ccccc1

atom  x (Å)   y (Å)   z (Å)   Fx (eV/Å)  Fy (eV/Å)  Fz (eV/Å)
C1    -0.616  3.248   -1.795  0.003      0.008      0.022
S2    -1.994  2.515   -0.897  0.005      -0.008     -0.010
C3    -1.325  0.859   -0.530  -0.009     -0.017     -0.007
O4    -2.405  0.073   -0.112  0.009      0.003      0.008
O5    -0.760  0.367   -1.709  -0.005     0.017      -0.003
C6    -0.326  0.888   0.628   0.011      0.021      0.003
C7    0.369   -0.433  0.816   -0.010     -0.047     0.030
C8    -0.238  -1.469  1.529   0.008      0.019      -0.015
C9    0.396   -2.697  1.667   -0.006     0.032      -0.003
C10   1.645   -2.911  1.090   0.117      -0.046     -0.048
C11   2.257   -1.889  0.375   2.299      -0.366     -1.069
C12   1.620   -0.658  0.241   0.127      0.010      -0.058
H13   0.268   3.327   -1.166  -0.001     -0.003     -0.001
H14   -0.393  2.670   -2.686  0.000      -0.009     -0.011
H15   -0.935  4.249   -2.075  -0.008     0.012      -0.004
H16   -3.008  0.011   -0.861  -0.003     0.002      -0.007
H17   -0.256  -0.423  -1.476  0.001      -0.007     0.004
H18   -0.879  1.171   1.522   0.008      -0.001     -0.005
H19   0.407   1.667   0.422   -0.009     -0.013     0.000
H20   -1.213  -1.307  1.967   -0.009     -0.003     0.006
H21   -0.083  -3.489  2.226   0.007      -0.002     -0.007
H22   2.137   -3.867  1.199   -0.007     -0.004     0.008
H23   3.326   -2.061  -0.118  -2.519     0.402      1.164
H24   2.104   0.141   -0.307  -0.008     -0.001     0.001

# N#CC[C@@H](O)CC(=O)C[N+](=O)[O-]

atom  x (Å)   y (Å)   z (Å)   Fx (eV/Å)  Fy (eV/Å)  Fz (eV/Å)
N1    -0.178  -3.646  0.777   -0.050     0.055      -0.013
C2    -0.944  -2.816  0.526   0.056      -0.057     0.013
C3    -1.865  -1.737  0.181   -0.010     -0.006     0.002
C4    -1.184  -0.662  -0.659  0.037      0.003      -0.024
O5    -2.199  0.269   -0.965  -0.021     -0.029     0.028
C6    -0.035  -0.008  0.095   -0.027     -0.006     -0.030
C7    0.629   1.062   -0.726  -0.103     0.022      0.036
O8    0.259   1.378   -1.834  0.038      -0.009     0.029
C9    1.836   1.805   -0.160  -4.979     1.319      3.499
N10   2.143   1.402   1.236   -0.177     0.111      0.048
O11   2.945   0.496   1.393   0.052      -0.035     -0.028
O12   1.532   1.979   2.124   0.034      -0.028     0.018
H13   -2.260  -1.291  1.094   -0.003     -0.001     0.003
H14   -2.703  -2.144  -0.381  -0.001     0.000      0.002
H15   -0.794  -1.118  -1.574  -0.011     0.008      0.021
H16   -1.829  0.879   -1.609  0.015      0.026      -0.025
H17   -0.400  0.449   1.019   0.002      0.005      0.006
H18   0.720   -0.744  0.384   0.005      -0.006     0.005
H19   2.602   1.606   -0.696  5.211      -1.362     -3.636
H20   1.622   2.869   -0.156  -0.066     -0.010     0.046